## Geometry and vibrations, calculated (gas phase, Å, at the energy minimum)

### CCC(N)CC, C5H13N

Harmonic vibrations (cm^-1): 97, 109, 192, 228, 242, 305, 327, 398, 475, 480, 774, 776, 842, 894, 926, 996, 1031, 1056, 1070, 1088, 1172, 1205, 1252, 1296, 1310, 1320, 1375, 1401, 1413, 1418, 1437, 1480, 1490, 1506, 1507, 1518, 1520, 1663, 2928, 3030, 3033, 3034, 3036, 3072, 3079, 3107, 3108, 3114, 3115, 3511, 3590
Zero-point energy: 469 kJ/mol
Entropy at 298.15 K (vibrations below 60 cm^-1 counted as 60): 359.0 J/(mol K)
Rotational constants (GHz): 7.236, 1.901, 1.641

19
CCC(N)CC
H -0.150 1.139 0.546
H 2.859 0.009 0.310
C 2.421 0.717 -0.394
H 2.304 1.675 0.115
H -3.422 -0.569 -0.028
H -2.343 -1.119 1.237
C -0.006 0.131 0.123
H 1.209 -0.765 -1.383
H -2.602 0.610 0.991
H 3.141 0.855 -1.199
H -1.562 0.397 -1.308
C -2.485 -0.347 0.481
H 1.243 -0.546 1.598
N 0.386 -0.838 1.147
C 1.086 0.222 -0.933
H -0.314 -0.882 1.876
H 0.741 0.897 -1.719
H -1.181 -1.284 -0.957
C -1.324 -0.301 -0.503

### CP(C)[C@@H]1C[C@@H](OC(F)(F)F)[C@@H](C(=O)O)CO[C@@H]1C=O, C11H16F3O5P

Harmonic vibrations (cm^-1): 32, 38, 43, 56, 65, 82, 90, 103, 129, 138, 167, 177, 192, 204, 222, 235, 244, 269, 284, 287, 315, 339, 354, 406, 443, 455, 475, 485, 501, 554, 592, 617, 630, 644, 656, 689, 700, 729, 752, 808, 831, 835, 877, 886, 905, 917, 934, 972, 972, 997, 1001, 1030, 1048, 1089, 1102, 1124, 1148, 1162, 1186, 1198, 1214, 1241, 1261, 1267, 1288, 1312, 1319, 1323, 1334, 1340, 1349, 1357, 1378, 1386, 1408, 1414, 1420, 1438, 1466, 1469, 1475, 1484, 1491, 1512, 1785, 1821, 2952, 3021, 3026, 3036, 3047, 3055, 3060, 3066, 3093, 3105, 3110, 3114, 3126, 3134, 3137, 3768
Zero-point energy: 723 kJ/mol
Entropy at 298.15 K (vibrations below 60 cm^-1 counted as 60): 628.2 J/(mol K)
Rotational constants (GHz): 0.438, 0.241, 0.174

36
CP(C)[C@@H]1C[C@@H](OC(F)(F)F)[C@@H](C(=O)O)CO[C@@H]1C=O
O 0.541 0.357 -4.200
F 0.109 -1.629 3.384
C -1.185 0.141 -0.235
C 0.060 -0.421 -0.938
H 1.783 1.229 0.378
C 0.757 0.626 -1.822
C 0.262 2.654 2.338
H -1.890 -0.665 -0.030
O -0.081 -0.061 1.918
H -1.445 -2.907 0.100
H 2.009 -2.419 -1.694
C 1.128 2.048 0.079
H 1.695 2.972 0.165
O -0.834 2.928 3.070
C 1.263 -2.460 -2.491
C 0.083 0.791 -3.173
C -0.886 0.827 1.095
F -1.773 -1.452 2.342
C -0.735 -0.767 2.847
H -0.524 3.223 3.936
H 1.199 -3.484 -2.856
P -0.399 -1.956 -1.897
C -0.105 2.132 0.970
O 0.719 1.932 -1.274
H -0.639 -4.127 -0.875
H -0.863 1.358 -3.158
O 1.382 2.820 2.741
H -0.785 2.857 0.516
H 1.790 0.318 -2.005
H 0.775 -0.741 -0.177
H -1.816 1.032 1.624
H 1.573 -1.824 -3.319
C -0.548 -3.116 -0.480
H -1.704 0.854 -0.878
F -1.232 -0.002 3.823
H 0.321 -3.070 0.179

### CC(=O)N[C@@H](O)C(=O)OCC(F)(F)F, C6H8F3NO4

Harmonic vibrations (cm^-1): 16, 26, 38, 46, 62, 98, 112, 130, 211, 241, 258, 297, 345, 390, 423, 470, 475, 527, 536, 552, 574, 621, 653, 684, 727, 795, 858, 895, 990, 1010, 1022, 1064, 1068, 1106, 1174, 1213, 1220, 1236, 1266, 1278, 1327, 1349, 1389, 1407, 1438, 1456, 1481, 1488, 1501, 1562, 1727, 1815, 3049, 3062, 3109, 3147, 3155, 3178, 3630, 3743
Zero-point energy: 411 kJ/mol
Entropy at 298.15 K (vibrations below 60 cm^-1 counted as 60): 512.9 J/(mol K)
Rotational constants (GHz): 1.796, 0.272, 0.262

22
CC(=O)N[C@@H](O)C(=O)OCC(F)(F)F
C 0.563 -0.346 0.518
O -1.681 -0.976 0.224
H -3.666 -1.206 0.587
H 1.035 1.627 -0.051
F -2.467 -0.913 -2.435
O -1.127 1.134 -0.356
O 3.181 -0.398 1.059
C -3.028 -0.738 -0.156
H 4.384 1.515 -0.457
H -3.230 0.326 -0.235
C 3.631 1.818 0.267
F -3.123 -2.708 -1.448
H 1.390 -0.938 2.112
H 0.886 -1.221 -0.051
H 4.144 2.104 1.182
C -3.286 -1.386 -1.497
C 2.752 0.634 0.558
O 0.495 -0.655 1.882
C -0.834 0.050 0.071
N 1.443 0.751 0.228
F -4.542 -1.140 -1.876
H 3.078 2.667 -0.126